Enthalpies of isomers (calculated, isolated molecules, 298.15 K, from a machine-learned potential, ±0.2 kcal/mol):

**C8H12N2S**

isomer,relative enthalpy (kcal/mol)
C=C[C@H](N/C=C/CC#N)SC,0.1
C=C[C@H](N/C=C\CC#N)SC,0.0

**C10H14O2**

isomer,relative enthalpy (kcal/mol)
OCC[C@H]1CC[C@@H]1c1ccco1,0.0
OCC[C@H]1CC[C@H]1c1ccco1,1.2